Conformers, computed (isolated molecules, atoms numbered as in the SMILES, hydrogens last, from a machine-learned potential, ±0.4 kJ/mol)

**CP(C)COC(=O)/C=C\c1ccncc1**

conformer: shape, energy above the lowest (kJ/mol)
- 1: C1-P2-C4-O5 -51°; P2-C4-O5-C6 173°; C4-O5-C6-O7 -4°; O5-C6-C8-C9 -47°; C8-C9-C10-C11 138°, 0.00
- 2: C1-P2-C4-O5 52°; P2-C4-O5-C6 104°; C4-O5-C6-O7 5°; O5-C6-C8-C9 11°; C8-C9-C10-C11 -62°, 1.07
- 3: C1-P2-C4-O5 52°; P2-C4-O5-C6 100°; C4-O5-C6-O7 3°; O5-C6-C8-C9 167°; C8-C9-C10-C11 -41°, 1.89
- 4: C1-P2-C4-O5 50°; P2-C4-O5-C6 175°; C4-O5-C6-O7 0°; O5-C6-C8-C9 180°; C8-C9-C10-C11 147°, 5.07

**CS(=O)(=O)/C=C/C(=O)OCBr**

- 1: C1-S2-C5-C6 118°; C5-C6-C7-O8 1°; C6-C7-O9-C10 -179°; C7-O9-C10-Br11 84°, 0.00
- 2: C1-S2-C5-C6 -117°; C5-C6-C7-O8 175°; C6-C7-O9-C10 176°; C7-O9-C10-Br11 -84°, 3.37
- 3: C1-S2-C5-C6 -118°; C5-C6-C7-O8 -4°; C6-C7-O9-C10 -180°; C7-O9-C10-Br11 179°, 8.85
- 4: C1-S2-C5-C6 118°; C5-C6-C7-O8 -177°; C6-C7-O9-C10 -180°; C7-O9-C10-Br11 -179°, 10.02

**CS(=O)(=O)/C=C/C(=O)OCC(F)F**

- 1: C1-S2-C5-C6 118°; C5-C6-C7-O8 3°; C6-C7-O9-C10 -178°; C7-O9-C10-C11 -79°; O9-C10-C11-F12 -62°, 0.00
- 2: C1-S2-C5-C6 -117°; C5-C6-C7-O8 -3°; C6-C7-O9-C10 -180°; C7-O9-C10-C11 -178°; O9-C10-C11-F12 68°, 0.65
- 3: C1-S2-C5-C6 115°; C5-C6-C7-O8 173°; C6-C7-O9-C10 -179°; C7-O9-C10-C11 -80°; O9-C10-C11-F12 -177°, 1.30
- 4: C1-S2-C5-C6 117°; C5-C6-C7-O8 0°; C6-C7-O9-C10 179°; C7-O9-C10-C11 175°; O9-C10-C11-F12 67°, 1.49
- 5: C1-S2-C5-C6 116°; C5-C6-C7-O8 -176°; C6-C7-O9-C10 179°; C7-O9-C10-C11 80°; O9-C10-C11-F12 61°, 2.25

**CS(=O)(=O)/C=C\C(=O)OCC(F)F**

- 1: C1-S2-C5-C6 93°; C5-C6-C7-O8 117°; C6-C7-O9-C10 177°; C7-O9-C10-C11 -95°; O9-C10-C11-F12 -63°, 0.00
- 2: C1-S2-C5-C6 86°; C5-C6-C7-O8 -63°; C6-C7-O9-C10 -176°; C7-O9-C10-C11 85°; O9-C10-C11-F12 -174°, 2.09
- 3: C1-S2-C5-C6 94°; C5-C6-C7-O8 120°; C6-C7-O9-C10 171°; C7-O9-C10-C11 175°; O9-C10-C11-F12 57°, 6.10
- 4: C1-S2-C5-C6 92°; C5-C6-C7-O8 123°; C6-C7-O9-C10 171°; C7-O9-C10-C11 83°; O9-C10-C11-F12 177°, 7.02

**CS(=O)(=O)/C=C/C(=O)OCCF**

- 1: C1-S2-C5-C6 -117°; C5-C6-C7-O8 -3°; C6-C7-O9-C10 -179°; C7-O9-C10-C11 -81°; O9-C10-C11-F12 -66°, 0.00
- 2: C1-S2-C5-C6 -115°; C5-C6-C7-O8 0°; C6-C7-O9-C10 179°; C7-O9-C10-C11 -176°; O9-C10-C11-F12 70°, 0.44
- 3: C1-S2-C5-C6 116°; C5-C6-C7-O8 175°; C6-C7-O9-C10 178°; C7-O9-C10-C11 -81°; O9-C10-C11-F12 -65°, 1.37
- 4: C1-S2-C5-C6 -115°; C5-C6-C7-O8 -174°; C6-C7-O9-C10 -178°; C7-O9-C10-C11 -176°; O9-C10-C11-F12 -67°, 1.96

**CS(=O)(=O)/C=C\C(=O)OCCF**

- 1: C1-S2-C5-C6 91°; C5-C6-C7-O8 117°; C6-C7-O9-C10 177°; C7-O9-C10-C11 -94°; O9-C10-C11-F12 -65°, 0.00
- 2: C1-S2-C5-C6 93°; C5-C6-C7-O8 120°; C6-C7-O9-C10 170°; C7-O9-C10-C11 172°; O9-C10-C11-F12 64°, 2.91
- 3: C1-S2-C5-C6 85°; C5-C6-C7-O8 -60°; C6-C7-O9-C10 -175°; C7-O9-C10-C11 86°; O9-C10-C11-F12 71°, 3.30
- 4: C1-S2-C5-C6 86°; C5-C6-C7-O8 -69°; C6-C7-O9-C10 -176°; C7-O9-C10-C11 180°; O9-C10-C11-F12 70°, 3.53
- 5: C1-S2-C5-C6 86°; C5-C6-C7-O8 -66°; C6-C7-O9-C10 -177°; C7-O9-C10-C11 83°; O9-C10-C11-F12 177°, 4.51